# Calculated bond strengths (isolated molecules, 298.15 K, some bonds left out, machine-learned potential, ±0.5 kcal/mol)

## CC(C=O)CCN

| bond | radicals formed | bond dissociation enthalpy (kcal/mol) |
| --- | --- | --- |
| C-H | [CH2]C(C=O)CCN + [H] (hydrogen atom) | 101.4 |
| N-H | CC(C=O)CC[NH] + [H] (hydrogen atom) | 100.3 |
| C-H | CC([CH]CN)C=O + [H] (hydrogen atom) | 99.0 |
| C-H | CC(C=O)C[CH]N + [H] (hydrogen atom) | 91.3 |
| C-H | CC([C]=O)CCN + [H] (hydrogen atom) | 89.4 |
| C-N | [CH2]CC(C)C=O + [NH2] (amino radical) | 86.4 |
| C-H | C[C](C=O)CCN + [H] (hydrogen atom) | 86.2 |
| C-C | [CH2]C(C)C=O + [CH2]N | 82.8 |
| C-C | C[CH]CCN + [CH]=O (formyl radical) | 82.4 |
| C-C | [CH3] (methyl radical) + NCC[CH]C=O | 79.7 |
| C-C | C[CH]C=O + [CH2]CN | 79.2 |

## CCCCCN=[N+]=[N-]

| bond | radicals formed | bond dissociation enthalpy (kcal/mol) |
| --- | --- | --- |
| C-H | [CH2]CCCCN=[N+]=[N-] + [H] (hydrogen atom) | 101.5 |
| C-H | CCC[CH]CN=[N+]=[N-] + [H] (hydrogen atom) | 99.4 |
| C-H | CC[CH]CCN=[N+]=[N-] + [H] (hydrogen atom) | 99.0 |
| C-H | C[CH]CCCN=[N+]=[N-] + [H] (hydrogen atom) | 98.9 |
| C-H | CCCC[CH]N=[N+]=[N-] + [H] (hydrogen atom) | 90.9 |
| C-C | [CH2]CC + [CH2]CN=[N+]=[N-] | 90.2 |
| C-C | [CH3] (methyl radical) + [CH2]CCCN=[N+]=[N-] | 89.5 |
| C-C | [CH2]C (ethyl radical) + [CH2]CCN=[N+]=[N-] | 88.9 |
| C-C | [CH2]CCC + [CH2]N=[N+]=[N-] | 81.4 |
| C-N | [CH2]CCCC + [N]=[N+]=[N-] | 72.6 |

## N#CC1CCCC1CN

| bond | radicals formed | bond dissociation enthalpy (kcal/mol) |
| --- | --- | --- |
| C-C | [C]#N + NCC1[CH]CCC1 | 119.0 |
| N-H | N#CC1CCCC1C[NH] + [H] (hydrogen atom) | 99.2 |
| C-H | N#CC1[CH]CCC1CN + [H] (hydrogen atom) | 97.4 |
| C-H | N#CC1CC[CH]C1CN + [H] (hydrogen atom) | 97.0 |
| C-H | N#CC1C[CH]CC1CN + [H] (hydrogen atom) | 96.8 |
| C-H | N#CC1CCC[C]1CN + [H] (hydrogen atom) | 96.2 |
| C-H | N#CC1CCCC1[CH]N + [H] (hydrogen atom) | 92.2 |
| C-H | N#C[C]1CCCC1CN + [H] (hydrogen atom) | 87.7 |
| C-N | [CH2]C1CCCC1C#N + [NH2] (amino radical) | 86.2 |
| C-C | N#CC1[CH]CCC1 + [CH2]N | 80.8 |

## C=C(C)PCOC

| bond | radicals formed | bond dissociation enthalpy (kcal/mol) |
| --- | --- | --- |
| C-H | [CH]=C(C)PCOC + [H] (hydrogen atom) | 110.0 |
| C-H | [CH2]OCPC(=C)C + [H] (hydrogen atom) | 96.4 |
| C-C | C=[C]PCOC + [CH3] (methyl radical) | 94.4 |
| C-H | C=C(C)P[CH]OC + [H] (hydrogen atom) | 91.0 |
| C-H | [CH2]C(=C)PCOC + [H] (hydrogen atom) | 89.0 |
| C-P | C=[C]C + COC[PH] | 80.8 |
| C-O | [CH2]PC(=C)C + C[O] (methoxy radical) | 79.6 |
| P-H | C=C(C)[P]COC + [H] (hydrogen atom) | 78.5 |
| C-O | C=C(C)PC[O] + [CH3] (methyl radical) | 75.3 |
| C-P | C=C(C)[PH] + [CH2]OC | 62.4 |

## C=CCOC(C=C)SC

| bond | radicals formed | bond dissociation enthalpy (kcal/mol) |
| --- | --- | --- |
| C-H | [CH]=CCOC(C=C)SC + [H] (hydrogen atom) | 112.3 |
| C-H | [CH]=CC(OCC=C)SC + [H] (hydrogen atom) | 111.9 |
| C-H | C=[C]C(OCC=C)SC + [H] (hydrogen atom) | 110.5 |
| C-H | C=[C]COC(C=C)SC + [H] (hydrogen atom) | 108.7 |
| C-C | [CH]=C (vinyl radical) + [CH2]OC(C=C)SC | 97.9 |
| C-C | C=CCO[CH]SC + [CH]=C (vinyl radical) | 95.8 |
| C-H | [CH2]SC(C=C)OCC=C + [H] (hydrogen atom) | 95.0 |
| C-H | C=C[CH]OC(C=C)SC + [H] (hydrogen atom) | 82.6 |
| C-H | C=CCO[C](C=C)SC + [H] (hydrogen atom) | 82.4 |
| C-S | C=CCOC([S])C=C + [CH3] (methyl radical) | 75.2 |
| C-O | C=CC[O] + C=C[CH]SC | 70.2 |
| C-O | [CH2]C=C (allyl radical) + C=CC([O])SC | 68.3 |
| C-S | C=C[CH]OCC=C + C[S] | 57.0 |

## COCCSSCF

| bond | radicals formed | bond dissociation enthalpy (kcal/mol) |
| --- | --- | --- |
| C-F | [CH2]SSCCOC + [F] (fluorine atom) | 106.1 |
| C-H | COCCSS[CH]F + [H] (hydrogen atom) | 97.2 |
| C-H | [CH2]OCCSSCF + [H] (hydrogen atom) | 96.5 |
| C-H | COC[CH]SSCF + [H] (hydrogen atom) | 95.7 |
| C-H | CO[CH]CSSCF + [H] (hydrogen atom) | 92.5 |
| C-O | C[O] (methoxy radical) + [CH2]CSSCF | 84.6 |
| C-O | [CH3] (methyl radical) + [O]CCSSCF | 83.8 |
| C-C | [CH2]OC + [CH2]SSCF | 81.9 |
| S-S | COCC[S] + FC[S] | 65.5 |
| C-S | [CH2]COC + FCS[S] | 63.4 |
| C-S | COCCS[S] + [CH2]F | 60.0 |

## CC(C)C(O)C=CC=O

| bond | radicals formed | bond dissociation enthalpy (kcal/mol) |
| --- | --- | --- |
| C-H | CC(C)C(O)C=[C]C=O + [H] (hydrogen atom) | 110.4 |
| C-H | CC(C)C(O)[C]=CC=O + [H] (hydrogen atom) | 108.2 |
| O-H | CC(C)C([O])C=CC=O + [H] (hydrogen atom) | 106.6 |
| C-C | CC(C)[CH]O + [CH]=CC=O | 99.2 |
| C-C | [CH]=CC(O)C(C)C + [CH]=O (formyl radical) | 97.3 |
| C-H | C[C](C)C(O)C=CC=O + [H] (hydrogen atom) | 96.9 |
| C-H | CC(C)C(O)C=C[C]=O + [H] (hydrogen atom) | 90.6 |
| C-C | [CH3] (methyl radical) + C[CH]C(O)C=CC=O | 89.3 |
| C-O | CC(C)[CH]C=CC=O + [OH] (hydroxyl radical) | 79.0 |
| C-H | CC(C)[C](O)C=CC=O + [H] (hydrogen atom) | 66.0 |
| C-C | C[CH]C (isopropyl radical) + O=CC=C[CH]O | 57.7 |

## COC(O)C=CC=O

| bond | radicals formed | bond dissociation enthalpy (kcal/mol) |
| --- | --- | --- |
| C-H | COC(O)[C]=CC=O + [H] (hydrogen atom) | 110.6 |
| C-H | COC(O)C=[C]C=O + [H] (hydrogen atom) | 109.6 |
| O-H | COC([O])C=CC=O + [H] (hydrogen atom) | 107.2 |
| C-C | CO[CH]O + [CH]=CC=O | 99.8 |
| C-H | [CH2]OC(O)C=CC=O + [H] (hydrogen atom) | 97.6 |
| C-C | [CH]=CC(O)OC + [CH]=O (formyl radical) | 97.5 |
| C-H | COC(O)C=C[C]=O + [H] (hydrogen atom) | 90.6 |
| C-O | [CH3] (methyl radical) + [O]C(O)C=CC=O | 85.1 |
| C-O | CO[CH]C=CC=O + [OH] (hydroxyl radical) | 79.4 |
| C-O | C[O] (methoxy radical) + O=CC=C[CH]O | 61.7 |